Computed enthalpies of homolysis of N#CCCOCc1ccc(C(F)(F)F)cc1 (isolated molecules, 298.15 K, ±0.6 kcal/mol)

bond: radicals formed | enthalpy of homolysis (kcal/mol)
- C-C: [C]#N + [CH2]COCc1ccc(C(F)(F)F)cc1 | 121.5
- C-C: [CH2]C#N + [CH2]OCc1ccc(C(F)(F)F)cc1 | 81.0
- C-O: [CH2]CC#N + [O]Cc1ccc(C(F)(F)F)cc1 | 87.2
- C-O: N#CCC[O] + [CH2]c1ccc(C(F)(F)F)cc1 | 74.0
- C-C: [CH2]OCCC#N + FC(F)(F)c1cc[c]cc1 | 100.6
- C-C: N#CCCOCc1cc[c]cc1 + F[C](F)F | 110.6
- C-F: N#CCCOCc1ccc([C](F)F)cc1 + [F] | 119.1
- C-H: N#C[CH]COCc1ccc(C(F)(F)F)cc1 + [H] | 94.6
- C-H: N#CC[CH]OCc1ccc(C(F)(F)F)cc1 + [H] | 97.0
- C-H: N#CCCO[CH]c1ccc(C(F)(F)F)cc1 + [H] | 84.5
- C-H: N#CCCOCc1[c]cc(C(F)(F)F)cc1 + [H] | 113.1
- C-H: N#CCCOCc1c[c]c(C(F)(F)F)cc1 + [H] | 114.1